Effects of one substituent (computed, gas phase, 298.15 K, ±0.6 kcal/mol):

Bond dissociation enthalpy:

| substituent | molecule | product | bond dissociation enthalpy (kcal/mol) |
| --- | --- | --- | --- |
| amino | NCNS(=O)(=O)c1cccc(C2CC2)c1 | NCNS(=O)(=O)c1[c]ccc(C2CC2)c1 + [H] | 114.7 |
| methyl | CCNS(=O)(=O)c1cccc(C2CC2)c1 | CCNS(=O)(=O)c1[c]ccc(C2CC2)c1 + [H] | 114.7 |
| vinyl | C=CCNS(=O)(=O)c1cccc(C2CC2)c1 | C=CCNS(=O)(=O)c1[c]ccc(C2CC2)c1 + [H] | 113.9 |
| carboxy | O=C(O)CNS(=O)(=O)c1cccc(C2CC2)c1 | O=C(O)CNS(=O)(=O)c1[c]ccc(C2CC2)c1 + [H] | 114.6 |
| methoxycarbonyl | COC(=O)CNS(=O)(=O)c1cccc(C2CC2)c1 | COC(=O)CNS(=O)(=O)c1[c]ccc(C2CC2)c1 + [H] | 112.9 |
| nitro | O=[N+]([O-])CNS(=O)(=O)c1cccc(C2CC2)c1 | O=[N+]([O-])CNS(=O)(=O)c1[c]ccc(C2CC2)c1 + [H] | 114.9 |
| tert-butyl | CC(C)(C)CNS(=O)(=O)c1cccc(C2CC2)c1 | CC(C)(C)CNS(=O)(=O)c1[c]ccc(C2CC2)c1 + [H] | 114.5 |
| aminomethyl | NCCNS(=O)(=O)c1cccc(C2CC2)c1 | NCCNS(=O)(=O)c1[c]ccc(C2CC2)c1 + [H] | 114.7 |

Deprotonation enthalpy:

| substituent | molecule | product | deprotonation enthalpy (kcal/mol) |
| --- | --- | --- | --- |
| 4-cyanophenyl | N#Cc1ccc(CC(=O)N=[N+]=[N-])cc1 | N#Cc1ccc([CH-]C(=O)N=[N+]=[N-])cc1 | 327.3 |
| silyl | [N-]=[N+]=NC(=O)C[SiH3] | [N-]=[N+]=NC(=O)[CH-][SiH3] | 344.2 |
| aminomethyl | [N-]=[N+]=NC(=O)CCN | [N-]=[N+]=NC(=O)[CH-]CN | 353.1 |
| acetamido | CC(=O)NCC(=O)N=[N+]=[N-] | CC(=O)N[CH-]C(=O)N=[N+]=[N-] | 345.1 |
| cyclobutyl | [N-]=[N+]=NC(=O)CC1CCC1 | [N-]=[N+]=NC(=O)[CH-]C1CCC1 | 354.0 |
| ethynyl | C#CCC(=O)N=[N+]=[N-] | C#C[CH-]C(=O)N=[N+]=[N-] | 339.6 |
| 4-pyridyl | [N-]=[N+]=NC(=O)Cc1ccncc1 | [N-]=[N+]=NC(=O)[CH-]c1ccncc1 | 332.1 |
| methyl | CCC(=O)N=[N+]=[N-] | C[CH-]C(=O)N=[N+]=[N-] | 357.6 |

Oxime formation with NO:

| substituent | molecule | product | reaction enthalpy (kcal/mol) |
| --- | --- | --- | --- |
| fluoromethyl | O=C(CF)CC(F)(F)F | ON=C(CF)CC(F)(F)F + O | -13.2 |
| allyl | C=CCC(=O)CC(F)(F)F | C=CCC(CC(F)(F)F)=NO + O | -12.8 |
| ethyl | CCC(=O)CC(F)(F)F | CCC(CC(F)(F)F)=NO + O | -11.5 |
| carboxy | O=C(O)C(=O)CC(F)(F)F | O=C(O)C(CC(F)(F)F)=NO + O | -14.7 |
| 4-(trifluoromethyl)phenyl | O=C(CC(F)(F)F)c1ccc(C(F)(F)F)cc1 | ON=C(CC(F)(F)F)c1ccc(C(F)(F)F)cc1 + O | -12.1 |
| tert-butyl | CC(C)(C)C(=O)CC(F)(F)F | CC(C)(C)C(CC(F)(F)F)=NO + O | -10.3 |
| H | O=CCC(F)(F)F | ON=CCC(F)(F)F + O | -15.0 |
| aminomethyl | NCC(=O)CC(F)(F)F | NCC(CC(F)(F)F)=NO + O | -12.0 |